Computed effects of one substituent (isolated molecules, 298.15 K, ±0.02 eV)

Bond dissociation enthalpy:

substituent,molecule,product,bond dissociation enthalpy (eV)
vinyl,C=CCOC(=O)CC(C)=O,C=C[CH]OC(=O)CC(C)=O + [H],3.629
2-thienyl,CC(=O)CC(=O)OCc1cccs1,CC(=O)CC(=O)O[CH]c1cccs1 + [H],3.726
phenyl,CC(=O)CC(=O)OCc1ccccc1,CC(=O)CC(=O)O[CH]c1ccccc1 + [H],3.818
ethynyl,C#CCOC(=O)CC(C)=O,C#C[CH]OC(=O)CC(C)=O + [H],3.823
formyl,CC(=O)CC(=O)OCC=O,CC(=O)CC(=O)O[CH]C=O + [H],3.891
cyano,CC(=O)CC(=O)OCC#N,CC(=O)CC(=O)O[CH]C#N + [H],3.943
acetyl,CC(=O)COC(=O)CC(C)=O,CC(=O)[CH]OC(=O)CC(C)=O + [H],3.958
carboxy,CC(=O)CC(=O)OCC(=O)O,CC(=O)CC(=O)O[CH]C(=O)O + [H],4.103
methoxycarbonyl,COC(=O)COC(=O)CC(C)=O,COC(=O)[CH]OC(=O)CC(C)=O + [H],4.115
methylthio,CSCOC(=O)CC(C)=O,CS[CH]OC(=O)CC(C)=O + [H],4.144
amino,CC(=O)CC(=O)OCN,CC(=O)CC(=O)O[CH]N + [H],4.196
carbamoyl,CC(=O)CC(=O)OCC(N)=O,CC(=O)CC(=O)O[CH]C(N)=O + [H],4.199
cyclopropyl,CC(=O)CC(=O)OCC1CC1,CC(=O)CC(=O)O[CH]C1CC1 + [H],4.201
dimethylamino,CC(=O)CC(=O)OCN(C)C,CC(=O)CC(=O)O[CH]N(C)C + [H],4.214
2-hydroxyethyl,CC(=O)CC(=O)OCCCO,CC(=O)CC(=O)O[CH]CCO + [H],4.216
mercapto,CC(=O)CC(=O)OCS,CC(=O)CC(=O)O[CH]S + [H],4.232
methyl,CCOC(=O)CC(C)=O,C[CH]OC(=O)CC(C)=O + [H],4.255
allyl,C=CCCOC(=O)CC(C)=O,C=CC[CH]OC(=O)CC(C)=O + [H],4.276
isopropyl,CC(=O)CC(=O)OCC(C)C,CC(=O)CC(=O)O[CH]C(C)C + [H],4.282
hydroxy,CC(=O)CC(=O)OCO,CC(=O)CC(=O)O[CH]O + [H],4.283
ethyl,CCCOC(=O)CC(C)=O,CC[CH]OC(=O)CC(C)=O + [H],4.284
methoxy,COCOC(=O)CC(C)=O,CO[CH]OC(=O)CC(C)=O + [H],4.293
tert-butyl,CC(=O)CC(=O)OCC(C)(C)C,CC(=O)CC(=O)O[CH]C(C)(C)C + [H],4.298
chloro,CC(=O)CC(=O)OCCl,CC(=O)CC(=O)O[CH]Cl + [H],4.300
benzyl,CC(=O)CC(=O)OCCc1ccccc1,CC(=O)CC(=O)O[CH]Cc1ccccc1 + [H],4.313
acetamido,CC(=O)CC(=O)OCNC(C)=O,CC(=O)CC(=O)O[CH]NC(C)=O + [H],4.318
H,COC(=O)CC(C)=O,[CH2]OC(=O)CC(C)=O + [H],4.328
aminomethyl,CC(=O)CC(=O)OCCN,CC(=O)CC(=O)O[CH]CN + [H],4.329
phenoxy,CC(=O)CC(=O)OCOc1ccccc1,CC(=O)CC(=O)O[CH]Oc1ccccc1 + [H],4.335
bromo,CC(=O)CC(=O)OCBr,CC(=O)CC(=O)O[CH]Br + [H],4.339
nitro,CC(=O)CC(=O)OC[N+](=O)[O-],CC(=O)CC(=O)O[CH][N+](=O)[O-] + [H],4.344
trifluoromethyl,CC(=O)CC(=O)OCC(F)(F)F,CC(=O)CC(=O)O[CH]C(F)(F)F + [H],4.349
acetoxy,CC(=O)CC(=O)OCOC(C)=O,CC(=O)CC(=O)O[CH]OC(C)=O + [H],4.405
hydroxymethyl,CC(=O)CC(=O)OCCO,CC(=O)CC(=O)O[CH]CO + [H],4.422
methylsulfonyl,CC(=O)CC(=O)OCS(C)(=O)=O,CC(=O)CC(=O)O[CH]S(C)(=O)=O + [H],4.427
fluoro,CC(=O)CC(=O)OCF,CC(=O)CC(=O)O[CH]F + [H],4.428

Proton affinity:

substituent,molecule,product,proton affinity (eV)
nitro,O=[N+]([O-])c1ccnc(Cl)n1,O=[N+]([O-])c1cc[nH+]c(Cl)n1,8.478
cyano,N#Cc1ccnc(Cl)n1,N#Cc1cc[nH+]c(Cl)n1,8.556
trifluoromethyl,FC(F)(F)c1ccnc(Cl)n1,FC(F)(F)c1cc[nH+]c(Cl)n1,8.663
methylsulfonyl,CS(=O)(=O)c1ccnc(Cl)n1,CS(=O)(=O)c1cc[nH+]c(Cl)n1,8.736
carboxy,O=C(O)c1ccnc(Cl)n1,O=C(O)c1cc[nH+]c(Cl)n1,8.757
formyl,O=Cc1ccnc(Cl)n1,O=Cc1cc[nH+]c(Cl)n1,8.805
fluoro,Fc1ccnc(Cl)n1,Fc1cc[nH+]c(Cl)n1,8.842
chloro,Clc1ccnc(Cl)n1,Clc1cc[nH+]c(Cl)n1,8.915
carbamoyl,NC(=O)c1ccnc(Cl)n1,NC(=O)c1cc[nH+]c(Cl)n1,8.917
acetyl,CC(=O)c1ccnc(Cl)n1,CC(=O)c1cc[nH+]c(Cl)n1,8.930
bromo,Clc1nccc(Br)n1,Clc1nc(Br)cc[nH+]1,8.938
methoxycarbonyl,COC(=O)c1ccnc(Cl)n1,COC(=O)c1cc[nH+]c(Cl)n1,8.988
H,Clc1ncccn1,Clc1nccc[nH+]1,9.002
ethynyl,C#Cc1ccnc(Cl)n1,C#Cc1cc[nH+]c(Cl)n1,9.086
hydroxy,Oc1ccnc(Cl)n1,Oc1cc[nH+]c(Cl)n1,9.210
hydroxymethyl,OCc1ccnc(Cl)n1,OCc1cc[nH+]c(Cl)n1,9.216
mercapto,Sc1ccnc(Cl)n1,Sc1cc[nH+]c(Cl)n1,9.221
acetoxy,CC(=O)Oc1ccnc(Cl)n1,CC(=O)Oc1cc[nH+]c(Cl)n1,9.237
ethyl,CCc1ccnc(Cl)n1,CCc1cc[nH+]c(Cl)n1,9.262
vinyl,C=Cc1ccnc(Cl)n1,C=Cc1cc[nH+]c(Cl)n1,9.293
isopropyl,CC(C)c1ccnc(Cl)n1,CC(C)c1cc[nH+]c(Cl)n1,9.293
benzyl,Clc1nccc(Cc2ccccc2)n1,Clc1nc(Cc2ccccc2)cc[nH+]1,9.324
aminomethyl,NCc1ccnc(Cl)n1,NCc1cc[nH+]c(Cl)n1,9.341
tert-butyl,CC(C)(C)c1ccnc(Cl)n1,CC(C)(C)c1cc[nH+]c(Cl)n1,9.364
methoxy,COc1ccnc(Cl)n1,COc1cc[nH+]c(Cl)n1,9.403
cyclopropyl,Clc1nccc(C2CC2)n1,Clc1nc(C2CC2)cc[nH+]1,9.415
methylthio,CSc1ccnc(Cl)n1,CSc1cc[nH+]c(Cl)n1,9.417
phenyl,Clc1nccc(-c2ccccc2)n1,Clc1nc(-c2ccccc2)cc[nH+]1,9.434
acetamido,CC(=O)Nc1ccnc(Cl)n1,CC(=O)Nc1cc[nH+]c(Cl)n1,9.460
amino,Nc1ccnc(Cl)n1,Nc1cc[nH+]c(Cl)n1,9.642
dimethylamino,CN(C)c1ccnc(Cl)n1,CN(C)c1cc[nH+]c(Cl)n1,9.936